**Conformers, calculated (gas phase, atoms numbered as in the SMILES, hydrogens last, ±0.1 kcal/mol)**

**CC[C@@H](c1nc2cncnc2o1)C(F)(F)F**

| conformer | shape | relative energy (kcal/mol) |
| --- | --- | --- |
| 1 | C1-C2-C3-C4 61°; C2-C3-C4-N5 -122°; C2-C3-C13-F14 -55° | 0.00 |
| 2 | C1-C2-C3-C4 68°; C2-C3-C4-N5 37°; C2-C3-C13-F14 -55° | 0.10 |
| 3 | C1-C2-C3-C4 172°; C2-C3-C4-N5 -117°; C2-C3-C13-F14 -167° | 1.44 |
| 4 | C1-C2-C3-C4 178°; C2-C3-C4-N5 41°; C2-C3-C13-F14 -45° | 1.62 |
| 5 | C1-C2-C3-C4 -59°; C2-C3-C4-N5 -100°; C2-C3-C13-F14 177° | 2.24 |

**CC[C@@](c1nccnn1)(C(F)(F)F)S(=O)(=O)c1ccccc1Cl**

| conformer | shape | relative energy (kcal/mol) |
| --- | --- | --- |
| 1 | C1-C2-C3-C4 -68°; C2-C3-C4-N5 -16°; C2-C3-C10-F11 -82°; C2-C3-S14-O15 52°; C3-S14-C17-C18 100° | 0.00 |
| 2 | C1-C2-C3-C4 -66°; C2-C3-C4-N5 158°; C2-C3-C10-F11 -81°; C2-C3-S14-O15 169°; C3-S14-C17-C18 -95° | 1.40 |
| 3 | C1-C2-C3-C4 -66°; C2-C3-C4-N5 153°; C2-C3-C10-F11 38°; C2-C3-S14-O15 -71°; C3-S14-C17-C18 92° | 2.41 |
| 4 | C1-C2-C3-C4 167°; C2-C3-C4-N5 -12°; C2-C3-C10-F11 42°; C2-C3-S14-O15 -82°; C3-S14-C17-C18 99° | 2.62 |
| 5 | C1-C2-C3-C4 -62°; C2-C3-C4-N5 149°; C2-C3-C10-F11 163°; C2-C3-S14-O15 160°; C3-S14-C17-C18 -100° | 3.13 |

**CC[C@@H](c1ncon1)C1CCC1**

| conformer | shape | relative energy (kcal/mol) |
| --- | --- | --- |
| 1 | C1-C2-C3-C4 63°; C2-C3-C4-N5 59°; C2-C3-C9-C10 173° | 0.00 |
| 2 | C1-C2-C3-C4 61°; C2-C3-C4-N5 48°; C2-C3-C9-C10 -174° | 1.18 |
| 3 | C1-C2-C3-C4 62°; C2-C3-C4-N5 -121°; C2-C3-C9-C10 174° | 1.53 |
| 4 | C1-C2-C3-C4 175°; C2-C3-C4-N5 53°; C2-C3-C9-C10 -58° | 1.83 |
| 5 | C1-C2-C3-C4 60°; C2-C3-C4-N5 44°; C2-C3-C9-C10 -73° | 1.87 |